## Geometry and vibrations of CN(C)CCCCCC(C)(C)C, C11H25N, calculated (isolated molecules, Å, at the energy minimum)

37
CN(C)CCCCCC(C)(C)C C11H25N
C -1.7288 1.7619 -2.7615
H -1.5331 0.7324 -3.0605
H -3.3919 -0.0344 -1.5519
H 1.9562 -3.3564 1.4693
H -0.3295 -0.2280 -1.4351
H 4.6042 -0.9929 0.6862
H -1.6958 1.4921 0.6835
C -2.6427 3.2934 -1.0313
H -0.3976 2.0284 -0.3632
H 1.1403 -2.2348 2.5617
C -0.7814 -0.0763 -0.4513
H 2.9569 -1.6539 3.7903
H -1.6282 -0.7646 -0.3884
H -3.0520 3.3862 -0.0240
N 2.8546 -1.4597 1.7161
C 0.2359 -0.4438 0.6206
H 1.0911 0.2331 0.5708
H 1.1879 -2.0274 -0.4803
H 4.0276 -2.6479 0.3993
H -4.3375 1.4023 -1.9281
H -0.2082 -0.2989 1.6104
C 3.7121 -1.6030 0.5553
H -3.3833 3.6780 -1.7343
H -0.1383 -2.5582 0.5211
C -3.5721 1.0005 -1.2622
H 3.9282 -2.8545 2.9137
H -2.4327 2.1875 -3.4783
H 4.4656 -1.1651 3.0112
C -1.2651 1.3617 -0.3152
H 3.2004 -1.2628 -0.3424
H -1.7555 3.9255 -1.0943
C 0.7195 -1.8806 0.4959
C -2.2981 1.8391 -1.3461
C 1.6690 -2.2989 1.6079
C 3.5900 -1.8055 2.9175
H -0.7941 2.3210 -2.8350
H -3.9736 1.0044 -0.2471

Harmonic vibrations (cm^-1): 18, 35, 54, 71, 99, 119, 140, 211, 235, 251, 264, 270, 279, 284, 314, 336, 352, 372, 396, 411, 433, 453, 488, 576, 735, 760, 765, 828, 885, 923, 941, 950, 953, 959, 995, 1028, 1036, 1063, 1070, 1080, 1104, 1110, 1114, 1124, 1144, 1184, 1226, 1246, 1265, 1280, 1294, 1304, 1318, 1320, 1334, 1352, 1353, 1399, 1400, 1402, 1412, 1416, 1428, 1441, 1470, 1481, 1486, 1487, 1493, 1493, 1493, 1496, 1501, 1506, 1510, 1514, 1514, 1516, 1520, 1525, 2907, 2928, 2935, 3000, 3016, 3020, 3022, 3024, 3028, 3031, 3037, 3047, 3058, 3068, 3074, 3083, 3087, 3095, 3095, 3099, 3101, 3107, 3110, 3122, 3129
Zero-point energy: 218.2 kcal/mol
Entropy at 298.15 K (vibrations below 60 cm^-1 counted as 60): 521.7 J/(mol K)
Rotational constants (GHz): 2.181, 0.269, 0.266